Tautomeric equilibria (calculated, gas phase, 298.15 K, machine-learned potential, ±0.6 kcal/mol)

tautomer A              tautomer B              ΔH (A to B) (kcal/mol)  ΔG (A to B) (kcal/mol)  B at equilibrium (%)
C#CC=C(O)c1cccc(C#N)c1  C#CCC(=O)c1cccc(C#N)c1  -2.1                    -2.2                    98